**Bond dissociation enthalpy by substituent, computed (isolated molecules, 298.15 K, machine-learned potential, ±0.03 eV)**

substituent: molecule; product; bond dissociation enthalpy (eV)
nitro: O=C(OC[N+](=O)[O-])C(O)CO; O=C([CH]CO)OC[N+](=O)[O-] + [OH]; 3.956
trifluoromethyl: O=C(OCC(F)(F)F)C(O)CO; O=C([CH]CO)OCC(F)(F)F + [OH]; 3.967
acetamido: CC(=O)NCOC(=O)C(O)CO; CC(=O)NCOC(=O)[CH]CO + [OH]; 3.979
isopropyl: CC(C)COC(=O)C(O)CO; CC(C)COC(=O)[CH]CO + [OH]; 4.000
amino: NCOC(=O)C(O)CO; NCOC(=O)[CH]CO + [OH]; 4.001

cyclopropyl: c1ccc(-c2ccc3nc(C4CC4)[nH]c3c2)cc1; [c]1c(-c2ccccc2)ccc2nc(C3CC3)[nH]c12 + [H]; 4.914
amino: Nc1nc2ccc(-c3ccccc3)cc2[nH]1; Nc1nc2ccc(-c3ccccc3)[c]c2[nH]1 + [H]; 4.916
hydroxymethyl: OCc1nc2ccc(-c3ccccc3)cc2[nH]1; OCc1nc2ccc(-c3ccccc3)[c]c2[nH]1 + [H]; 4.922
mercapto: Sc1nc2ccc(-c3ccccc3)cc2[nH]1; Sc1nc2ccc(-c3ccccc3)[c]c2[nH]1 + [H]; 4.927
cyano: N#Cc1nc2ccc(-c3ccccc3)cc2[nH]1; N#Cc1nc2ccc(-c3ccccc3)[c]c2[nH]1 + [H]; 4.946

isopropyl: CC(C)c1ccc2c(C(N)=O)c[nH]c2c1; CC(C)c1c[c]c2c(C(N)=O)c[nH]c2c1 + [H]; 4.813
hydroxymethyl: NC(=O)c1c[nH]c2cc(CO)ccc12; NC(=O)c1c[nH]c2cc(CO)c[c]c12 + [H]; 4.821
formyl: NC(=O)c1c[nH]c2cc(C=O)ccc12; NC(=O)c1c[nH]c2cc(C=O)c[c]c12 + [H]; 4.832
carboxy: NC(=O)c1c[nH]c2cc(C(=O)O)ccc12; NC(=O)c1c[nH]c2cc(C(=O)O)c[c]c12 + [H]; 4.835
trifluoromethyl: NC(=O)c1c[nH]c2cc(C(F)(F)F)ccc12; NC(=O)c1c[nH]c2cc(C(F)(F)F)c[c]c12 + [H]; 4.848